## Computed geometry (isolated molecules, Å, at the energy minimum)

36
C15H12F2N4O2S
O -1.838 1.794 0.380
C 0.831 -1.317 -1.306
H 0.424 -3.316 -2.030
C 0.321 -1.051 1.136
C -1.838 -1.561 2.075
F -0.637 -1.276 -3.177
C -0.472 2.150 2.237
O 1.726 2.115 -1.899
H -0.530 1.278 -3.189
C 0.421 2.215 -0.144
C -1.453 -1.805 -0.295
C 0.301 -0.542 -2.505
H -0.146 -0.897 3.223
S -1.741 2.370 3.339
C 0.532 1.700 -1.400
H 1.340 -0.710 1.272
N -0.665 2.226 4.604
C -0.521 -1.150 2.240
H 1.763 -3.210 -0.889
H 3.226 3.316 -1.114
C 2.268 2.873 -0.910
N 1.554 2.967 0.153
N 0.531 2.014 4.184
C -0.713 2.041 0.769
N 0.676 1.970 2.839
H 1.709 -0.754 -0.979
C -2.301 -1.885 0.804
H -1.824 -2.072 -1.275
C -0.322 0.816 -2.223
H -1.262 0.671 -1.697
H -3.324 -2.205 0.666
H 1.982 -2.668 -2.560
H -2.498 -1.629 2.928
F 1.332 -0.374 -3.387
C 1.280 -2.717 -1.730
C -0.132 -1.377 -0.142
SMILES: C[C@H](c1ccccc1)C(F)(F)Cc1ocnc1C(=O)c1nnns1

38
C13H16F3N3O3
H 1.393 -0.747 2.442
N -3.019 0.305 -2.383
C -3.599 0.776 -1.250
N -4.861 1.805 1.074
C -2.878 0.980 -0.053
C 2.545 -1.153 -0.629
C 1.146 -0.449 1.426
H -1.169 2.000 1.496
H 3.514 0.733 2.093
H -3.064 1.570 2.004
H 3.485 -0.982 -1.155
H 0.693 -0.950 -1.169
F 3.217 -3.571 -1.791
C -5.521 1.639 -0.084
H -5.555 1.016 -2.128
H -2.134 -0.164 -2.280
O 1.548 -1.177 -1.569
H 2.344 2.072 0.160
C 3.654 0.025 1.275
H 1.236 1.157 -0.886
H 0.448 -1.166 1.005
N -0.718 1.264 0.984
O -0.924 -0.182 -0.741
C -4.956 1.138 -1.235
C 2.359 -0.153 0.502
H 3.985 -0.922 1.698
H 4.443 0.411 0.628
C 3.475 -3.328 -0.506
C -1.438 0.639 0.030
H -6.567 1.915 -0.075
C -3.577 1.471 1.053
H 0.947 1.622 2.104
O 2.643 -2.441 0.046
H -3.620 0.029 -3.136
C 0.685 1.013 1.242
C 1.704 1.194 0.093
F 3.380 -4.467 0.162
F 4.756 -2.925 -0.448
SMILES: C[C@@]1([C@H](O)OC(F)(F)F)C[C@H](NC(=O)c2cnccc2N)C1

33
C10H17ClN2S2Si
H -2.672 -2.913 0.115
H -2.898 1.201 -0.893
H 0.301 3.469 -0.799
H -3.374 -0.605 2.161
C -1.666 -2.492 0.082
H -2.370 0.840 2.214
N 3.176 0.574 -2.743
H 0.987 -1.713 0.786
H -1.037 1.980 0.394
S 2.392 2.509 -0.991
Cl 3.524 -1.201 1.844
N 3.504 -0.654 -2.918
H 0.748 -0.514 2.048
H -3.860 -0.271 -0.875
H -2.496 -0.127 -1.981
C -2.844 0.115 -0.975
H 0.270 -0.133 -0.947
H 0.501 1.902 1.203
C 0.007 0.086 0.095
C 1.011 -0.642 0.995
C 2.823 0.873 -1.451
C -0.009 1.623 0.278
H -1.079 -2.983 0.859
C 2.895 -0.198 -0.590
H -1.737 -0.698 2.802
H 2.580 0.843 1.196
C 0.580 2.418 -0.885
C 2.459 -0.175 0.831
Si -1.725 -0.639 0.318
C -2.356 -0.236 2.031
H -1.230 -2.753 -0.884
S 3.396 -1.541 -1.481
H 0.198 2.055 -1.840
SMILES: C[Si](C)(C)[C@H]1CCSc2nnsc2[C@H](Cl)C1

33
C10H17ClN2S2Si
C 0.166 -0.185 0.209
H 2.812 0.628 -0.467
H -1.857 0.621 0.246
N -0.522 4.967 0.341
H -0.682 -4.112 0.374
C 1.460 -2.468 -1.353
H 0.789 0.327 -1.831
H 2.355 2.101 -1.328
S 2.158 2.274 1.057
H 1.331 -3.474 -1.758
C -0.612 -3.103 0.786
C -0.552 2.745 1.374
H -0.036 1.134 2.635
Si -0.127 -1.890 -0.551
H -1.580 -2.864 1.226
H 1.771 -1.823 -2.175
H 0.954 -0.331 0.959
C 0.678 3.200 0.955
N 0.651 4.446 0.382
H -1.231 -1.078 -2.626
Cl -2.314 1.547 3.017
C 0.690 0.807 -0.853
S -1.684 3.949 1.018
C -1.091 0.292 0.953
C -1.487 -1.777 -1.828
H -1.518 -0.537 1.519
H -1.667 -2.750 -2.287
H 0.126 -3.126 1.590
H 2.275 -2.508 -0.629
C -0.854 1.410 1.973
H -2.426 -1.445 -1.382
C 2.054 1.410 -0.543
H -0.032 1.612 -1.003
SMILES: C[Si](C)(C)[C@H]1CCSc2nnsc2[C@@H](Cl)C1

54
C19H31NO2S
C 0.033 3.097 -2.054
H 0.939 -0.683 4.625
C -0.160 0.036 2.927
H 3.041 -1.303 -0.045
C 1.141 1.452 4.676
H 0.145 3.774 -2.899
H -1.814 -0.608 -0.780
C 0.541 0.655 -1.484
H 1.273 1.730 -3.192
H 0.197 3.672 -1.143
H -0.144 -2.473 -0.670
H 1.166 -1.609 2.454
C 3.142 0.161 2.090
O -3.634 -1.904 -2.200
C -2.939 0.331 -2.952
C 1.864 0.054 1.252
H -3.974 -3.788 -1.560
H 0.096 -1.123 1.157
C 0.337 0.189 4.370
H -3.488 0.485 -3.878
H 3.818 0.892 1.628
H 0.489 2.328 4.671
H -2.342 -3.034 -0.114
C -0.532 0.023 -2.374
H -2.199 -1.575 -3.624
H -1.108 -0.504 2.964
S -1.690 2.536 -1.943
C 2.242 -0.568 -0.068
H 0.079 0.918 -0.529
N -2.030 -3.295 -1.041
H -0.020 -0.436 -3.230
C -1.566 1.044 -2.952
H -2.814 -3.652 -2.909
C -0.911 -2.436 -1.441
H -0.525 0.179 5.040
O 2.934 0.460 3.450
H -3.559 0.685 -2.125
H -0.400 1.016 2.500
H 1.481 1.056 1.050
H 3.647 -0.806 2.088
H 1.554 1.368 5.683
H 1.979 2.260 -1.679
C -1.416 -1.027 -1.713
C -2.576 -1.117 -2.694
H 2.979 2.422 4.067
H 2.041 -0.825 -2.126
C 1.668 -0.307 -1.247
C 0.741 -0.737 1.949
C -3.136 -3.222 -1.954
C 2.265 1.688 3.685
H -1.284 1.341 -3.961
C 1.044 1.945 -2.145
H -0.474 -2.853 -2.354
H 1.860 2.083 2.752
SMILES: C(=C/[C@H]1CCS[C@@H]2C[C@@H]3OCNC[C@H]3[C@H]12)/[C@H]1CCCCCOC1